Calculated geometry (gas phase, Å, at the energy minimum)

26
C9H12F3OP
H -1.596 1.805 0.961
H -0.744 -1.133 1.089
C -0.741 -0.102 0.746
C 1.980 -0.338 -1.900
H 0.200 1.259 -0.662
O 3.658 -0.893 -3.445
F 5.310 -1.320 -4.761
F 5.414 -2.064 -2.741
C -1.597 0.771 1.305
C 1.045 -0.660 -0.847
C -4.305 0.973 1.869
C -2.434 1.600 3.828
C 0.196 0.235 -0.304
H -1.467 1.429 4.298
C 4.599 -1.803 -3.764
F 4.067 -2.967 -4.142
H 2.004 0.672 -2.289
H -5.107 0.913 2.605
H -2.440 2.590 3.370
H 2.854 -2.280 -2.092
C 2.808 -1.249 -2.412
H -4.176 2.015 1.573
H -4.598 0.389 0.999
P -2.766 0.274 2.596
H 1.035 -1.682 -0.481
H -3.200 1.565 4.602

Structure: CP(C)/C=C/C=C/C=C/OC(F)(F)F